# Reaction energies, calculated (gas phase, 298.15 K, ±0.4 to 0.9 kcal/mol)

reaction,reaction enthalpy (kcal/mol),Gibbs energy of reaction (kcal/mol)
OCOCCl + O → OCOCO + Cl,0.9,1.9
OCOCCl + ClCl → OCOC(Cl)Cl + Cl,-26.9,-26.1
O=C=C(Br)CCF + C → CCC(Br)=C=O + CF,5.2,3.8
O=C=C(Br)CCF + ClCl → O=C=C(Br)CC(F)Cl + Cl,-30.8,-30.1
OC=CCC1CC1 + ClCl → OC=CC(Cl)C1CC1 + Cl,-31.3,-30.3
OC=CCC1CC1 + Br → OCC(Br)CC1CC1,-15.4,-4.8
NNc1nncs1 + ClCl → NNc1nnc(Cl)s1 + Cl,-25.5,-25.1
NNc1nncs1 + O[N+](=O)[O-] → NNc1nnc([N+](=O)[O-])s1 + O,-22.0,-20.8
N#CCC=CCC=O + O → N#CCC(O)CCC=O,-13.2,-1.0
N#CCC=CCC=O + C=CC=C → N#CCC1CC=CCC1CC=O,-41.6,-25.6
O=C=CCc1ccccc1 + C → C=C=O + CCc1ccccc1,0.7,-0.7
O=C=CCc1ccccc1 + ClCl → O=C=CCc1ccc(Cl)cc1 + Cl,-29.4,-28.8
C=CC(SC#N)c1ccc(F)cc1 + O → C=CC(SC(N)=O)c1ccc(F)cc1,-23.9,-12.2
C=CC(SC#N)c1ccc(F)cc1 + Br → CC(Br)C(SC#N)c1ccc(F)cc1,-18.1,-6.5
CC(=O)COC(=O)C(O)C(N)=O + CO → COC(C)(O)COC(=O)C(O)C(N)=O,-10.8,3.0
CC(=O)COC(=O)C(O)C(N)=O + C → CC(=O)COC(=O)CO + CC(N)=O,6.2,1.4
CC(=O)CC(=O)CC(N)=O + ClCl → NC(=O)CC(=O)CC(=O)CCl + Cl,-25.2,-24.7
CC(=O)CC(=O)CC(N)=O + O → CC(=O)CC(O)(O)CC(N)=O,-10.5,2.2
Brc1cc(Cc2ccccc2)[nH]n1 + ClCl → ClC(c1ccccc1)c1cc(Br)n[nH]1 + Cl,-27.4,-26.7
Brc1cc(Cc2ccccc2)[nH]n1 + O[N+](=O)[O-] → O=[N+]([O-])c1cccc(Cc2cc(Br)n[nH]2)c1 + O,-29.5,-27.7
CC1CCCC(C2CC2)O1 + ClCl → CC1CC(Cl)CC(C2CC2)O1 + Cl,-31.9,-31.5
CC1CCCC(C2CC2)O1 + [H][H] → CC1CCCC(C(C)C)O1,-37.4,-29.4
CCC(O)Br + N → CCC(N)O + Br,1.7,2.3
CCC(O)Br → CCC(=O)Br + [H][H],10.8,1.7